# Calculated electron affinities of radicals (gas phase, 298.15 K, ±0.03 eV)

| radical | anion | electron affinity (eV) |
| --- | --- | --- |
| CN(C)[CH]C(=O)NCc1ccccc1 | CN(C)[CH-]C(=O)NCc1ccccc1 | 1.272 |
| CSC1=NC(C)=C[N]1 | CSc1nc(C)c[n-]1 | 2.274 |
| CN(C)CC(=O)[N]Cc1ccccc1 | CN(C)CC(=O)[N-]Cc1ccccc1 | 2.950 |